# Bond dissociation enthalpies, calculated (isolated molecules, 298.15 K, machine-learned potential, ±2 kJ/mol)

## C#CC1C=CNC=C1

bond	radicals formed	bond dissociation enthalpy (kJ/mol)
C-H	[C]#CC1C=CNC=C1 + hydrogen atom, [H]	551
C-H	C#CC1[C]=CNC=C1 + hydrogen atom, [H]	478
C-H	C#CC1C=[C]NC=C1 + hydrogen atom, [H]	467
C-C	[C]#C + [CH]1C=CNC=C1	396
N-H	C#CC1C=C[N]C=C1 + hydrogen atom, [H]	345
C-H	C#C[C]1C=CNC=C1 + hydrogen atom, [H]	263

## O=Cc1cc(C(=O)O)no1

bond	radicals formed	bond dissociation enthalpy (kJ/mol)
C-H	O=Cc1[c]c(C(=O)O)no1 + hydrogen atom, [H]	519
O-H	[O]C(=O)c1cc(C=O)on1 + hydrogen atom, [H]	468
C-O	O=[C]c1cc(C=O)on1 + hydroxyl radical, [OH]	460
C-C	O=Cc1c[c]no1 + O=[C]O	447
C-C	formyl radical, [CH]=O + O=C(O)c1c[c]on1	427
C-H	O=[C]c1cc(C(=O)O)no1 + hydrogen atom, [H]	387

## C=CCC1(C)OCCO1

bond	radicals formed	bond dissociation enthalpy (kJ/mol)
C-H	[CH]=CCC1(C)OCCO1 + hydrogen atom, [H]	465
C-H	C=[C]CC1(C)OCCO1 + hydrogen atom, [H]	454
C-H	[CH2]C1(CC=C)OCCO1 + hydrogen atom, [H]	434
C-C	vinyl radical, [CH]=C + [CH2]C1(C)OCCO1	430
C-H	C=CCC1(C)O[CH]CO1 + hydrogen atom, [H]	398
C-H	C=C[CH]C1(C)OCCO1 + hydrogen atom, [H]	367
C-C	C=CC[C]1OCCO1 + methyl radical, [CH3]	366
C-C	allyl radical, [CH2]C=C + C[C]1OCCO1	300